## Fish of single atoms of Mg, Mg15, calculated

Start (Å):
Mg (6.38, 0.04, -0.02); Mg (4.30, 0.99, -0.06); Mg (2.35, 1.95, 0.03); Mg (0.36, 3.00, 0.02); Mg (-1.37, 1.88, 0.06); Mg (-3.06, 0.47, -0.06); Mg (-4.87, -1.05, 0.00); Mg (-6.27, -2.24, -0.06); Mg (-6.37, -0.00, 0.13); Mg (-6.25, 2.20, 0.03); Mg (-4.90, 1.01, -0.01); Mg (-1.39, -2.12, -0.09); Mg (0.42, -3.14, -0.03); Mg (2.38, -2.05, 0.07); Mg (4.25, -0.91, 0.01)

Relaxed: Mg15
Energy released: 39.7 eV, ±2%

Relaxed positions (Å):
Mg 4.71 -0.69 1.27
Mg 3.94 -0.89 -1.63
Mg 2.00 0.62 0.34
Mg -0.70 1.83 1.68
Mg -3.25 2.52 0.25
Mg -0.79 1.43 -1.24
Mg -3.05 0.12 2.21
Mg -3.29 -2.35 0.66
Mg -4.88 -0.01 -0.36
Mg -5.63 1.82 2.07
Mg -3.49 1.48 -2.50
Mg -2.23 -1.17 -1.86
Mg -0.63 -1.07 0.81
Mg 0.86 -1.16 -2.06
Mg 2.40 -2.42 0.38

Heated to 2200 K, 1.5 ps at each temperature: Mg9 and 6 Mg


## Heart of single atoms of Ca, Ca20

Start (Å):
Ca 0.19 2.48 0.00
Ca 1.06 4.75 0.00
Ca 3.16 5.81 0.10
Ca 5.59 5.71 -0.11
Ca 7.18 4.14 0.10
Ca 7.81 1.93 0.03
Ca 7.22 -0.35 -0.00
Ca 5.82 -2.35 0.01
Ca 4.05 -3.91 0.03
Ca 2.09 -5.51 0.03
Ca 0.55 -7.46 -0.05
Ca -2.13 -5.71 -0.01
Ca -3.87 -3.87 0.07
Ca -5.70 -2.34 0.04
Ca -7.22 -0.43 0.03
Ca -7.82 1.94 0.00
Ca -7.40 4.27 -0.01
Ca -5.55 5.61 -0.05
Ca -3.20 5.81 -0.04
Ca -1.09 4.72 -0.08

Relaxed: Ca20
Energy released: 5514 kJ/mol, ±2%

Relaxed positions (Å):
Ca (0.12, -0.60, -0.69); Ca (1.59, 1.22, 2.21); Ca (2.31, 4.87, 1.27); Ca (5.34, 4.89, -1.26); Ca (5.16, 2.23, 1.36); Ca (8.51, 3.36, -0.07); Ca (6.17, 1.16, -2.05); Ca (2.58, 2.21, -1.29); Ca (3.73, -1.26, 0.05); Ca (0.80, -2.62, 2.29); Ca (1.16, -4.13, -1.08); Ca (-2.49, -3.20, 0.22); Ca (-2.06, 0.01, 2.39); Ca (-5.68, -1.19, 1.53); Ca (-5.76, -2.50, -1.97); Ca (-7.07, 1.10, -1.21); Ca (-4.32, 3.73, -2.11); Ca (-4.76, 2.65, 1.45); Ca (-1.07, 3.04, 0.09); Ca (-3.51, 0.28, -1.05)


## Spiral of single atoms of Na, Na28

Start (Å):
Na -1.67 -0.03 0.04
Na -1.25 -1.73 0.05
Na 0.06 -2.56 -0.03
Na 1.88 -2.24 0.06
Na 3.19 -0.93 -0.06
Na 3.51 0.70 -0.01
Na 2.93 2.49 0.09
Na 1.77 3.65 0.15
Na 0.09 4.30 -0.05
Na -1.70 4.10 0.06
Na -3.20 3.33 0.04
Na -4.42 2.00 0.05
Na -4.99 0.33 0.02
Na -5.14 -1.46 0.02
Na -4.58 -3.10 -0.02
Na -3.48 -4.48 0.00
Na -1.99 -5.39 0.15
Na -0.31 -5.89 -0.02
Na 1.53 -6.06 -0.07
Na 3.18 -5.44 0.07
Na 4.58 -4.38 0.02
Na 5.72 -3.11 -0.05
Na 6.53 -1.44 -0.07
Na 6.80 0.32 -0.08
Na 6.65 2.08 -0.00
Na 6.17 3.70 0.01
Na 5.13 5.24 0.07
Na 3.77 6.54 -0.01

Relaxed: Na28
Energy released: 1516 kcal/mol, ±2%

Relaxed positions (Å):
Na -0.02 1.47 -2.40
Na -0.93 -1.26 2.99
Na 0.24 -2.18 -2.88
Na 1.47 -1.08 0.32
Na 3.20 -0.05 -2.89
Na 1.91 0.97 3.69
Na 2.69 2.15 0.01
Na 2.09 4.44 2.56
Na 0.30 4.71 -0.71
Na -0.56 2.02 1.43
Na -3.09 2.86 -0.97
Na -3.95 0.89 1.97
Na -2.02 -0.62 -0.49
Na -5.30 -0.20 -1.28
Na -4.30 -2.63 1.27
Na -3.12 -3.42 -2.22
Na -1.02 -3.90 0.58
Na 0.64 -5.62 -1.86
Na 3.86 -6.84 -0.49
Na 2.29 -4.32 1.45
Na 3.54 -3.49 -1.85
Na 5.82 -4.20 1.00
Na 3.92 -1.74 3.31
Na 5.02 -0.80 0.16
Na 5.16 2.06 2.37
Na 5.84 2.36 -1.36
Na 4.21 5.31 -0.07
Na 2.90 3.61 -3.22

Heated to 2200 K, 1.5 ps at each temperature: Na21, 2 Na2 and 3 Na